Dissociation curves (computed, isolated molecules, molecules kept rigid in the shapes that they have in contact, zero with the same shapes far apart, from a machine-learned potential, ±0.1 kcal/mol)

C=CCCO[SiH3] and thiophene, c1ccsc1, Si···S:

distance (Å): energy (kcal/mol)
- 3.33: -2.3
- 3.53: -3.4
- 3.73: -3.7
- 3.93: -3.6
- 4.13: -3.2
- 4.43: -2.6
- 4.73: -2.1
- 5.23: -1.4
- 5.73: -0.9
- 6.73: -0.4
- 7.73: -0.2
- 9.73: 0.0

CCCCOC and ammonia, N, O···H:

- 1.77: -1.8
- 1.97: -3.7
- 2.17: -4.1
- 2.37: -3.9
- 2.57: -3.4
- 2.87: -2.7
- 3.17: -2.0
- 3.67: -1.2
- 4.17: -0.8
- 5.17: -0.3
- 6.17: -0.1
- 8.17: 0.0

C[P@@H]CC(=O)O and furan, c1ccoc1, H···O:

- 1.47: -1.2
- 1.67: -6.1
- 1.87: -7.1
- 2.07: -6.6
- 2.27: -5.6
- 2.57: -4.1
- 2.87: -2.9
- 3.37: -1.6
- 3.87: -1.0
- 4.87: -0.4
- 5.87: -0.2
- 7.87: -0.1

C[SiH2]C=O and acetamide, CC(N)=O, O···H:

- 1.56: -2.5
- 1.76: -7.0
- 1.96: -8.0
- 2.16: -7.5
- 2.36: -6.5
- 2.66: -4.9
- 2.96: -3.6
- 3.46: -2.2
- 3.96: -1.4
- 4.96: -0.6
- 5.96: -0.3
- 7.96: -0.1